## Calculated proton affinities (gas phase, 298.15 K, ±0.6 kcal/mol)

### CSCNC(=O)c1cccc(CN)c1

{"ion_formed": "CSCNC(=[OH+])c1cccc(CN)c1", "atom": "O", "proton_affinity_kcal_per_mol": 220.8}
{"ion_formed": "CSCNC(=O)c1cccc(C[NH3+])c1", "atom": "N", "proton_affinity_kcal_per_mol": 219.8}
{"ion_formed": "C[SH+]CNC(=O)c1cccc(CN)c1", "atom": "S", "proton_affinity_kcal_per_mol": 208.4}

### CSCNC(=O)c1cccc(CO)c1

{"ion_formed": "CSCNC(=[OH+])c1cccc(CO)c1", "atom": "O", "proton_affinity_kcal_per_mol": 221.4}
{"ion_formed": "C[SH+]CNC(=O)c1cccc(CO)c1", "atom": "S", "proton_affinity_kcal_per_mol": 205.6}
{"ion_formed": "CSCNC(=O)c1cccc(C[OH2+])c1", "atom": "O", "proton_affinity_kcal_per_mol": 196.5}

### CSCNC(=O)c1cccc(N(C)C)c1

{"ion_formed": "CSCNC(=O)c1cccc([NH+](C)C)c1", "atom": "N", "proton_affinity_kcal_per_mol": 223.4}
{"ion_formed": "CSCNC(=[OH+])c1cccc(N(C)C)c1", "atom": "O", "proton_affinity_kcal_per_mol": 221.5}
{"ion_formed": "C[SH+]CNC(=O)c1cccc(N(C)C)c1", "atom": "S", "proton_affinity_kcal_per_mol": 206.4}

### CSCNC(=O)c1cccc(NC(C)=O)c1

{"ion_formed": "CSCNC(=[OH+])c1cccc(NC(C)=O)c1", "atom": "O", "proton_affinity_kcal_per_mol": 220.8}
{"ion_formed": "CSCNC(=O)c1cccc(NC(C)=[OH+])c1", "atom": "O", "proton_affinity_kcal_per_mol": 213.3}
{"ion_formed": "C[SH+]CNC(=O)c1cccc(NC(C)=O)c1", "atom": "S", "proton_affinity_kcal_per_mol": 210.2}

### CSCNC(=O)c1cccc(O)c1

{"ion_formed": "CSCNC(=[OH+])c1cccc(O)c1", "atom": "O", "proton_affinity_kcal_per_mol": 216.3}
{"ion_formed": "C[SH+]CNC(=O)c1cccc(O)c1", "atom": "S", "proton_affinity_kcal_per_mol": 206.8}
{"ion_formed": "CSCNC(=O)c1cccc([OH2+])c1", "atom": "O", "proton_affinity_kcal_per_mol": 176.3}

### CSCNC(=O)c1cccc(S(C)(=O)=O)c1

{"ion_formed": "CSCNC(=[OH+])c1cccc(S(C)(=O)=O)c1", "atom": "O", "proton_affinity_kcal_per_mol": 213.9}
{"ion_formed": "C[SH+]CNC(=O)c1cccc(S(C)(=O)=O)c1", "atom": "S", "proton_affinity_kcal_per_mol": 203.5}
{"ion_formed": "CSCNC(=O)c1cccc(S(C)(=O)=[OH+])c1", "atom": "O", "proton_affinity_kcal_per_mol": 196.8}

### CSCNC(=O)c1cccc(S)c1

{"ion_formed": "CSCNC(=[OH+])c1cccc(S)c1", "atom": "O", "proton_affinity_kcal_per_mol": 215.2}
{"ion_formed": "C[SH+]CNC(=O)c1cccc(S)c1", "atom": "S", "proton_affinity_kcal_per_mol": 206.2}
{"ion_formed": "CSCNC(=O)c1cccc([SH2+])c1", "atom": "S", "proton_affinity_kcal_per_mol": 187.6}

### CSCNC(=O)c1cccc([N+](=O)[O-])c1

{"ion_formed": "CSCNC(=[OH+])c1cccc([N+](=O)[O-])c1", "atom": "O", "proton_affinity_kcal_per_mol": 211.0}
{"ion_formed": "C[SH+]CNC(=O)c1cccc([N+](=O)[O-])c1", "atom": "S", "proton_affinity_kcal_per_mol": 201.7}

### CSc1cccc(C(=O)NCBr)c1

{"ion_formed": "CSc1cccc(C(=[OH+])NCBr)c1", "atom": "O", "proton_affinity_kcal_per_mol": 211.5}
{"ion_formed": "C[SH+]c1cccc(C(=O)NCBr)c1", "atom": "S", "proton_affinity_kcal_per_mol": 198.3}

### CSc1cccc(C(=O)NCC#N)c1

{"ion_formed": "CSc1cccc(C(=[OH+])NCC#N)c1", "atom": "O", "proton_affinity_kcal_per_mol": 208.2}
{"ion_formed": "C[SH+]c1cccc(C(=O)NCC#N)c1", "atom": "S", "proton_affinity_kcal_per_mol": 197.1}

### CSc1cccc(C(=O)NCC(=O)O)c1

{"ion_formed": "CSc1cccc(C(=[OH+])NCC(=O)O)c1", "atom": "O", "proton_affinity_kcal_per_mol": 217.1}
{"ion_formed": "C[SH+]c1cccc(C(=O)NCC(=O)O)c1", "atom": "S", "proton_affinity_kcal_per_mol": 200.9}

### CSc1cccc(C(=O)NCC(C)(C)C)c1

{"ion_formed": "CSc1cccc(C(=[OH+])NCC(C)(C)C)c1", "atom": "O", "proton_affinity_kcal_per_mol": 221.4}
{"ion_formed": "C[SH+]c1cccc(C(=O)NCC(C)(C)C)c1", "atom": "S", "proton_affinity_kcal_per_mol": 201.6}